## Enthalpies of homolysis of COC1COC(C=O)C1 (computed, isolated molecules, 298.15 K, from a machine-learned potential, ±2 kJ/mol)

{"bond": "C-H", "radicals_formed": "COC1[CH]C(C=O)OC1 + hydrogen atom, [H]", "enthalpy_of_homolysis_kj_per_mol": 421}
{"bond": "C-H", "radicals_formed": "CO[C]1COC(C=O)C1 + hydrogen atom, [H]", "enthalpy_of_homolysis_kj_per_mol": 410}
{"bond": "C-H", "radicals_formed": "[CH2]OC1COC(C=O)C1 + hydrogen atom, [H]", "enthalpy_of_homolysis_kj_per_mol": 409}
{"bond": "C-H", "radicals_formed": "COC1[CH]OC(C=O)C1 + hydrogen atom, [H]", "enthalpy_of_homolysis_kj_per_mol": 396}
{"bond": "C-H", "radicals_formed": "COC1COC([C]=O)C1 + hydrogen atom, [H]", "enthalpy_of_homolysis_kj_per_mol": 381}
{"bond": "C-O", "radicals_formed": "methoxy radical, C[O] + O=CC1C[CH]CO1", "enthalpy_of_homolysis_kj_per_mol": 364}
{"bond": "C-O", "radicals_formed": "methyl radical, [CH3] + [O]C1COC(C=O)C1", "enthalpy_of_homolysis_kj_per_mol": 355}
{"bond": "C-H", "radicals_formed": "COC1CO[C](C=O)C1 + hydrogen atom, [H]", "enthalpy_of_homolysis_kj_per_mol": 336}
{"bond": "C-C", "radicals_formed": "COC1C[CH]OC1 + formyl radical, [CH]=O", "enthalpy_of_homolysis_kj_per_mol": 335}